**Calculated heats of reaction (isolated molecules, 298.15 K, from a machine-learned potential, ±0.02 eV)**

reaction	type	ΔH (eV)	ΔG (eV)
CC(=O)NC(Cl)C(=O)NO + Cl (hydrogen chloride) = CC(=O)NCC(=O)NO + ClCl (chlorine)	reverse of the chlorination of a saturated carbon	1.076	1.056
CC (ethane) + O=CNCC(=O)NO = CC(=O)NCC(=O)NO + C (methane)	reverse of the exchange of groups with methane	-0.414	-0.403
CC(=O)O (acetic acid) + NO (hydroxylamine) = CC(=O)NO + O (water)	reverse of the hydrolysis of the C(=O)-N bond	-0.109	-0.042
CC (ethane) + O=CNO = CC(=O)NO + C (methane)	reverse of the exchange of groups with methane	-0.433	-0.411
CC(C)CC(=O)O + NO (hydroxylamine) = CC(C)CC(=O)NO + O (water)	reverse of the hydrolysis of the C(=O)-N bond	-0.128	-0.068
CC(C)(Cl)CC(=O)NO + Cl (hydrogen chloride) = CC(C)CC(=O)NO + ClCl (chlorine)	reverse of the chlorination of a saturated carbon	1.423	1.366
O=C(CCCl)NO + Cl (hydrogen chloride) = CCC(=O)NO + ClCl (chlorine)	reverse of the chlorination of a saturated carbon	1.234	1.204
CCC (propane) + O=CNO = CCC(=O)NO + C (methane)	reverse of the exchange of groups with methane	-0.422	-0.364
COC(=O)CC(=O)O + NO (hydroxylamine) = COC(=O)CC(=O)NO + O (water)	reverse of the hydrolysis of the C(=O)-N bond	-0.229	-0.175
O=C(CC(=O)OCCl)NO + Cl (hydrogen chloride) = COC(=O)CC(=O)NO + ClCl (chlorine)	reverse of the chlorination of a saturated carbon	1.181	1.146
CCCOC + O=CNO = COCCC(=O)NO + C (methane)	reverse of the exchange of groups with methane	-0.486	-0.387
CCC(=O)NO + COC (dimethyl ether) = COCCC(=O)NO + C (methane)	reverse of the exchange of groups with methane	-0.312	-0.228